## Reaction enthalpies from bond strengths, calculated (gas phase, 298.15 K, bond dissociation enthalpies in kJ/mol, machine-learned potential, ±2 kJ/mol)

Sc1ccccc1S + Cl (hydrogen chloride) -> Sc1cccc(Cl)c1S + [H][H] (hydrogen); broken C-H in Sc1ccccc1S 471.3, Cl-H in Cl (hydrogen chloride) 431.1; formed C-Cl in Sc1cccc(Cl)c1S 402.0, H-H in [H][H] (hydrogen) 435.4; ΔH 902.4 - 837.4 = 65.0 kJ/mol

O=CC1CCCCC1C1CC1 + O (water) -> O=CC1CCCCC1O + C1CC1 (cyclopropane); broken C-C in O=CC1CCCCC1C1CC1 411.5, O-H in O (water) 496.4; formed C-O in O=CC1CCCCC1O 410.6, C-H in C1CC1 (cyclopropane) 454.7; ΔH 907.9 - 865.3 = 42.6 kJ/mol

Cc1ccc(C2C=C(O)C2)cc1 + CCl (chloromethane) -> CC1C=C(O)C1 + Cc1ccc(Cl)cc1; broken C-C in Cc1ccc(C2C=C(O)C2)cc1 407.5, C-Cl in CCl (chloromethane) 349.7; formed C-C in CC1C=C(O)C1 350.1, C-Cl in Cc1ccc(Cl)cc1 406.8; ΔH 757.2 - 756.9 = 0.3 kJ/mol

C#CC1CCCCC1C#N + CCl (chloromethane) -> C#CC1CC(C)CCC1C#N + Cl (hydrogen chloride); broken C-H in C#CC1CCCCC1C#N 416.8, C-Cl in CCl (chloromethane) 349.7; formed C-C in C#CC1CC(C)CCC1C#N 374.4, H-Cl in Cl (hydrogen chloride) 431.1; ΔH 766.5 - 805.5 = -39.0 kJ/mol

CN1CCC(N(C)C)C1 + F (hydrogen fluoride) -> CN1CCC(F)C1 + CNC (dimethylamine); broken C-N in CN1CCC(N(C)C)C1 325.2, F-H in F (hydrogen fluoride) 570.3; formed C-F in CN1CCC(F)C1 471.6, N-H in CNC (dimethylamine) 392.6; ΔH 895.5 - 864.2 = 31.3 kJ/mol